Conformers, computed (gas phase, atoms numbered as in the SMILES, hydrogens last, machine-learned potential, ±0.1 kcal/mol)

**CS[C@]1(NB(O)O)O[C@H](C)CC[C@H]1NC(=O)Nc1cnccn1**

conformer	shape	relative energy (kcal/mol)
1	C1-S2-C3-N4 -55°; S2-C3-N4-B5 -58°; C3-N4-B5-O6 -161°; N4-B5-O6-H28 -176°; N4-B5-O7-H29 3°; hydrogen bond N14-H···N23 1.91 Å	0.00
2	C1-S2-C3-N4 62°; S2-C3-N4-B5 -138°; C3-N4-B5-O6 6°; N4-B5-O6-H28 3°; N4-B5-O7-H29 4°; S2 on C3 axial; N4 on C3 equatorial; C10 on C9 axial; N14 on C13 axial; hydrogen bond O6-H···O8 1.88 Å; hydrogen bond N14-H···N23 1.89 Å	0.20
3	C1-S2-C3-N4 57°; S2-C3-N4-B5 51°; C3-N4-B5-O6 171°; N4-B5-O6-H28 177°; N4-B5-O7-H29 -14°; S2 on C3 axial; N4 on C3 equatorial; C10 on C9 axial; N14 on C13 axial	1.51
4	C1-S2-C3-N4 178°; S2-C3-N4-B5 -77°; C3-N4-B5-O6 161°; N4-B5-O6-H28 174°; N4-B5-O7-H29 177°; S2 on C3 equatorial; N4 on C3 axial; C10 on C9 equatorial; N14 on C13 equatorial	4.31
5	C1-S2-C3-N4 57°; S2-C3-N4-B5 69°; C3-N4-B5-O6 12°; N4-B5-O6-H28 -178°; N4-B5-O7-H29 6°; S2 on C3 axial; N4 on C3 equatorial; C10 on C9 axial; N14 on C13 axial	12.62

**C[Si](C)(C)[C@H]1C[C@H](C#N)[C@]2(C#N)[C@@H](C[C@@H](O)[C@H]2Cl)N1**

conformer	shape	relative energy (kcal/mol)
1	C1-Si2-C5-C6 68°; C14-C15-O16-H37 168°; Si2 on C5 equatorial; C8 on C7 axial; C11 on C10 equatorial; C17 on C10 axial; C14 on C13 equatorial	0.00
2	C1-Si2-C5-C6 168°; C14-C15-O16-H37 164°	2.17
3	C1-Si2-C5-C6 48°; C14-C15-O16-H37 68°	3.42
4	C1-Si2-C5-C6 -173°; C14-C15-O16-H37 -60°; Si2 on C5 equatorial; C8 on C7 axial; C11 on C10 equatorial; C17 on C10 axial; C14 on C13 equatorial	3.53

**C[Si](C)(C)[C@H]1C[C@H](C#N)[C@]2(C#N)[C@@H](C[C@@H](O)[C@@H]2Cl)N1**

conformer	shape	relative energy (kcal/mol)
1	C1-Si2-C5-C6 55°; C14-C15-O16-H37 -59°	0.00
2	C1-Si2-C5-C6 -71°; C14-C15-O16-H37 -61°	0.03
3	C1-Si2-C5-C6 -70°; C14-C15-O16-H37 52°; Si2 on C5 equatorial; C8 on C7 axial; C11 on C10 equatorial; C17 on C10 axial; C14 on C13 equatorial	0.08
4	C1-Si2-C5-C6 -75°; C14-C15-O16-H37 48°; Si2 on C5 equatorial; C8 on C7 axial; C11 on C10 equatorial; C17 on C10 axial; C14 on C13 equatorial	0.84